Conformers (calculated, gas phase, atoms numbered as in the SMILES, hydrogens last, ±0.1 kcal/mol)

O=Cc1ccc2cc(CO)oc2c1:

conformer	shape	ΔE (kcal/mol)
1	O1-C2-C3-C4 -180°; C7-C8-C9-O10 -113°; C8-C9-O10-H20 -60°	0.00
2	O1-C2-C3-C4 -180°; C7-C8-C9-O10 0°; C8-C9-O10-H20 -179°	0.82

O=[N+]([O-])c1cc2ccc(CO)cc2o1:

conformer	shape	ΔE (kcal/mol)
1	O1-N2-C4-C5 -1°; C8-C9-C10-O11 -48°; C9-C10-O11-H20 -60°	0.00
2	O1-N2-C4-C5 180°; C8-C9-C10-O11 -179°; C9-C10-O11-H20 -179°	0.27
3	O1-N2-C4-C5 0°; C8-C9-C10-O11 -33°; C9-C10-O11-H20 173°	0.84

O=[N+]([O-])c1cc2ccc(O)cc2o1:

conformer	shape	ΔE (kcal/mol)
1	O1-N2-C4-C5 -1°; C8-C9-O10-H17 -180°	0.00
2	O1-N2-C4-C5 1°; C8-C9-O10-H17 1°	0.16